# Computed enthalpies of homolysis (gas phase, 298.15 K, ±0.5 kcal/mol)

## O=COc1c[nH]cn1

{"bond": "C-O", "radicals_formed": "formyl radical ([CH]=O) + [O]c1c[nH]cn1", "enthalpy_of_homolysis_kcal_per_mol": 71.6}
{"bond": "N-H", "radicals_formed": "O=COC1=C[N]C=N1 + hydrogen atom ([H])", "enthalpy_of_homolysis_kcal_per_mol": 92.6}
{"bond": "C-H", "radicals_formed": "O=[C]Oc1c[nH]cn1 + hydrogen atom ([H])", "enthalpy_of_homolysis_kcal_per_mol": 99.5}
{"bond": "C-O", "radicals_formed": "[O]C=O + [c]1c[nH]cn1", "enthalpy_of_homolysis_kcal_per_mol": 108.2}
{"bond": "C-H", "radicals_formed": "O=COc1c[nH][c]n1 + hydrogen atom ([H])", "enthalpy_of_homolysis_kcal_per_mol": 117.7}
{"bond": "C-H", "radicals_formed": "O=COc1[c][nH]cn1 + hydrogen atom ([H])", "enthalpy_of_homolysis_kcal_per_mol": 122.0}

## O=COc1ccon1

{"bond": "C-O", "radicals_formed": "formyl radical ([CH]=O) + [O]c1ccon1", "enthalpy_of_homolysis_kcal_per_mol": 78.0}
{"bond": "C-H", "radicals_formed": "O=[C]Oc1ccon1 + hydrogen atom ([H])", "enthalpy_of_homolysis_kcal_per_mol": 98.8}
{"bond": "C-O", "radicals_formed": "[O]C=O + [c]1ccon1", "enthalpy_of_homolysis_kcal_per_mol": 104.6}
{"bond": "C-H", "radicals_formed": "O=COc1c[c]on1 + hydrogen atom ([H])", "enthalpy_of_homolysis_kcal_per_mol": 118.9}
{"bond": "C-H", "radicals_formed": "O=COc1[c]con1 + hydrogen atom ([H])", "enthalpy_of_homolysis_kcal_per_mol": 122.0}